Geometry (computed, isolated molecules, Å, at the energy minimum)

**O=C(O)c1ccncc1C#CN1CCOC1, C11H10N2O3**

Rotational constants (GHz): 1.052, 0.271, 0.220

26
C11H10N2O3
O 0.3718 1.8081 -1.4880
C 1.3286 2.2489 -0.9045
O 1.8898 3.4314 -1.2401
C 2.0252 1.6019 0.2361
C 3.1472 2.1998 0.8105
C 3.7752 1.5840 1.8782
N 3.3556 0.4254 2.4041
C 2.2912 -0.1431 1.8576
C 1.5712 0.3836 0.7664
C 0.4507 -0.3290 0.2779
C -0.5010 -0.9702 -0.1122
N -1.5373 -1.6041 -0.6597
C -2.3985 -2.4510 0.1778
C -3.7476 -2.2705 -0.5113
O -3.6944 -0.9478 -1.0231
C -2.4056 -0.8391 -1.5710
H 1.3686 3.7653 -1.9803
H 3.5183 3.1350 0.4226
H 4.6478 2.0295 2.3355
H 1.9620 -1.0787 2.2906
H -2.4224 -2.0727 1.1998
H -2.0582 -3.4843 0.1774
H -4.5931 -2.3441 0.1644
H -3.8651 -2.9871 -1.3303
H -2.1031 0.2033 -1.6135
H -2.3770 -1.2945 -2.5650

**O=C(O)CC(=O)[SiH3], C3H6O3Si**

Rotational constants (GHz): 3.624, 1.475, 1.119

13
C3H6O3Si
O 1.5361 0.1294 0.6392
C 0.6508 -0.4758 1.1903
O 0.8251 -1.1349 2.3451
C -0.7532 -0.5892 0.6741
C -1.0499 0.4649 -0.3840
O -2.0909 1.0898 -0.3248
Si 0.1683 0.8321 -1.8288
H 1.7512 -1.0153 2.5940
H -1.4757 -0.5242 1.4850
H -0.8517 -1.5777 0.2156
H -0.7002 1.1219 -2.9839
H 0.9743 2.0152 -1.4981
H 1.0160 -0.3360 -2.1237

**CO[C@H](CN)NC(=O)c1ccccc1, C10H14N2O2**

Rotational constants (GHz): 1.339, 0.365, 0.328

28
C10H14N2O2
C 1.1956 -1.0709 -2.7976
O 1.7696 0.1540 -2.3766
C 0.8375 1.0151 -1.7583
C 1.5813 2.3065 -1.4834
N 2.5950 2.0590 -0.4600
N 0.3387 0.4814 -0.5203
C -0.8865 -0.0948 -0.4030
O -1.6517 -0.2161 -1.3472
C -1.2552 -0.5805 0.9658
C -2.6066 -0.8125 1.2173
C -3.0187 -1.2678 2.4621
C -2.0811 -1.5077 3.4622
C -0.7308 -1.2918 3.2124
C -0.3177 -0.8273 1.9686
H 0.3524 -0.8951 -3.4684
H 1.9750 -1.6185 -3.3185
H 0.8467 -1.6579 -1.9466
H -0.0195 1.1731 -2.4161
H 0.8722 3.0398 -1.1018
H 1.9846 2.6728 -2.4306
H 3.3212 1.4695 -0.8452
H 3.0288 2.9243 -0.1728
H 0.9117 0.6617 0.2875
H -3.3141 -0.6320 0.4211
H -4.0687 -1.4390 2.6522
H -2.4008 -1.8672 4.4300
H 0.0017 -1.4892 3.9820
H 0.7392 -0.6888 1.7854

**NS(=O)(=O)[C@H]1CC[C@@H](CCO)[C@@H]1Nc1nc(C(=O)CBr)n[nH]1, C11H18BrN5O4S**

Rotational constants (GHz): 0.360, 0.102, 0.092

40
C11H18BrN5O4S
N 1.5778 -3.7532 -1.8109
S 1.5557 -3.0647 -0.3170
O 0.8557 -3.9609 0.5551
O 2.8828 -2.6321 -0.0050
C 0.5549 -1.6179 -0.5591
C -0.9017 -1.9588 -0.8930
C -1.6262 -1.8742 0.4485
C -0.9736 -0.6764 1.1362
C -1.2594 -0.6082 2.6302
C -0.6947 0.6026 3.3549
O 0.7295 0.5754 3.4956
C 0.5190 -0.8231 0.7724
N 1.2805 0.4163 0.7122
C 0.9162 1.3846 -0.1682
N 0.0938 1.2587 -1.1937
C 0.1285 2.5005 -1.7568
C -0.6411 2.8668 -2.9671
O -1.2258 2.0391 -3.6270
C -0.6603 4.3312 -3.3355
Br -2.0027 5.2121 -2.2397
N 0.9081 3.3784 -1.1542
N 1.4105 2.6474 -0.1297
H 1.2011 -4.6892 -1.7870
H 2.5006 -3.7131 -2.2180
H 1.0458 -1.0558 -1.3491
H -1.0060 -2.9244 -1.3832
H -1.2683 -1.1873 -1.5692
H -1.4416 -2.7800 1.0298
H -2.7028 -1.7504 0.3389
H -1.3418 0.2350 0.6564
H -0.8950 -1.5207 3.1152
H -2.3436 -0.5971 2.7727
H -0.9127 1.5137 2.7979
H -1.1543 0.6994 4.3402
H 0.9562 -0.1240 4.1115
H 1.0062 -1.4110 1.5516
H 1.5361 0.7424 1.6341
H 0.2791 4.8270 -3.1211
H -0.9702 4.4447 -4.3668
H 2.0840 3.0472 0.4980

**COC[C@H](CN)CF, C5H12FNO**

Rotational constants (GHz): 2.058, 1.625, 1.089

20
C5H12FNO
C 1.6360 -1.4283 -1.5896
O 0.6989 -0.5669 -0.9843
C 0.7018 -0.7117 0.4239
C -0.2385 0.3010 1.0510
C -1.6853 0.1523 0.5832
N -1.8838 0.7418 -0.7391
C 0.2542 1.7184 0.8454
F 1.4645 1.8795 1.5213
H 1.4004 -2.4762 -1.3803
H 2.6474 -1.2181 -1.2306
H 1.5928 -1.2584 -2.6613
H 0.3848 -1.7281 0.6893
H 1.7163 -0.5613 0.8081
H -0.2183 0.1047 2.1269
H -1.9568 -0.9095 0.6403
H -2.3316 0.6855 1.2823
H -1.3115 0.2519 -1.4141
H -2.8489 0.6454 -1.0225
H -0.4513 2.4405 1.2537
H 0.4287 1.9375 -0.2034

**CCO[C@H]1[C@H](NO)CC[C@H]2CCS[C@@]3(N/C=N/O)S[C@H](NN)N[C@]213, C13H26N6O3S2**

Rotational constants (GHz): 0.235, 0.216, 0.192

50
C13H26N6O3S2
C -1.7806 3.2766 0.7986
C -1.9536 1.9228 0.1508
O -0.6554 1.4409 -0.1998
C -0.5409 0.0478 -0.4793
C -0.5841 -0.1768 -1.9985
N -1.7248 0.4274 -2.6776
O -2.9597 -0.1240 -2.2291
C -0.5013 -1.6543 -2.3258
C 0.7715 -2.2312 -1.7409
C 0.8842 -2.0110 -0.2335
C 2.1891 -2.6642 0.2390
C 2.6769 -2.2100 1.6080
S 1.3002 -1.7978 2.6773
C 0.7380 -0.3311 1.7382
N -0.5497 -0.0181 2.3238
C -1.5828 -0.9208 2.3825
N -2.7945 -0.5122 2.4295
O -3.6534 -1.6292 2.5844
S 1.8437 1.0743 2.1236
C 2.4010 1.3422 0.4284
N 1.9296 2.6408 -0.0255
N 2.1666 2.7412 -1.4375
N 1.9883 0.1515 -0.2837
C 0.7714 -0.5144 0.1517
H -1.1689 3.2046 1.6977
H -2.7519 3.6849 1.0724
H -1.2972 3.9717 0.1132
H -2.5838 2.0211 -0.7395
H -2.4421 1.2227 0.8332
H -1.3836 -0.4830 -0.0239
H 0.2773 0.3400 -2.4387
H -1.7546 1.4193 -2.4631
H -3.0276 0.0293 -1.2775
H -1.3763 -2.1614 -1.9153
H -0.5361 -1.7775 -3.4077
H 1.6402 -1.7793 -2.2308
H 0.8346 -3.3028 -1.9391
H 0.0422 -2.5220 0.2460
H 2.9722 -2.4579 -0.4921
H 2.0264 -3.7435 0.2460
H 3.2392 -2.9904 2.1175
H 3.3090 -1.3251 1.5358
H -0.8093 0.9533 2.2687
H -1.3216 -1.9727 2.4192
H -4.5132 -1.2131 2.6663
H 3.4892 1.3807 0.4092
H 0.9340 2.6771 0.1501
H 2.4515 3.6910 -1.6301
H 1.3004 2.5766 -1.9399
H 2.0705 0.2860 -1.2820